**Calculated conformers (gas phase, atoms numbered as in the SMILES, hydrogens last, from a machine-learned potential, ±0.4 kJ/mol)**

**C#C/C(=C/C(C)(C)C)C1CC1**

conformer  shape                               ΔE (kJ/mol)
1          C3-C4-C5-C6 90°; C2-C3-C9-C10 29°   0.00
2          C3-C4-C5-C6 -26°; C2-C3-C9-C10 24°  0.15

**C#C/C(=C\C(C)(C)C)C1CC1**

conformer  shape                                ΔE (kJ/mol)
1          C3-C4-C5-C6 61°; C2-C3-C9-C10 152°   0.00
2          C3-C4-C5-C6 131°; C2-C3-C9-C10 -79°  3.31
3          C3-C4-C5-C6 61°; C2-C3-C9-C10 -145°  4.38

**CC(C)c1cc(OC(F)(F)F)ccn1**

conformer  shape                                                ΔE (kJ/mol)
1          C1-C2-C4-C5 118°; C5-C6-O7-C8 179°; C6-O7-C8-F9 61°  0.00
2          C1-C2-C4-C5 119°; C5-C6-O7-C8 0°; C6-O7-C8-F9 61°    0.05
3          C1-C2-C4-C5 62°; C5-C6-O7-C8 1°; C6-O7-C8-F9 60°     2.78
4          C1-C2-C4-C5 62°; C5-C6-O7-C8 -179°; C6-O7-C8-F9 60°  3.45

**CO/C(CS(C)(=O)=O)=N/Cc1ccc(C#N)cc1**

conformer  shape                                                                                          ΔE (kJ/mol)
1          C1-O2-C3-C4 -179°; O2-C3-C4-S5 90°; C3-C4-S5-C6 -59°; C3-N9-C10-C11 135°; N9-C10-C11-C12 77°   0.00
2          C1-O2-C3-C4 -179°; O2-C3-C4-S5 90°; C3-C4-S5-C6 -61°; C3-N9-C10-C11 137°; N9-C10-C11-C12 84°   0.15
3          C1-O2-C3-C4 -180°; O2-C3-C4-S5 91°; C3-C4-S5-C6 -64°; C3-N9-C10-C11 -168°; N9-C10-C11-C12 5°   2.03
4          C1-O2-C3-C4 -180°; O2-C3-C4-S5 90°; C3-C4-S5-C6 -59°; C3-N9-C10-C11 -81°; N9-C10-C11-C12 145°  2.18
5          C1-O2-C3-C4 -177°; O2-C3-C4-S5 71°; C3-C4-S5-C6 -82°; C3-N9-C10-C11 79°; N9-C10-C11-C12 -127°  6.69